Torsional energies, calculated (isolated molecules, the rest relaxed at each angle, atoms numbered as in the SMILES, hydrogens last, machine-learned potential, ±0.4 kJ/mol):

C=NCN

| C1-N2-C3-N4 angle (degrees) | torsional energy (kJ/mol) |
| --- | --- |
| -120 | 4.8 |
| -60 | 11.4 |
| 0 | 0.0 |
| 60 | 11.4 |
| 120 | 4.8 |
| 180 | 12.7 |

O=[N+]([O-])c1ccc(-c2ccco2)[nH]1

| C6-C7-C8-C9 angle (degrees) | torsional energy (kJ/mol) |
| --- | --- |
| -120 | 13.2 |
| -60 | 11.8 |
| 0 | 0.0 |
| 60 | 11.8 |
| 120 | 13.2 |
| 180 | 4.0 |